Computed conformers (isolated molecules, atoms numbered as in the SMILES, hydrogens last, machine-learned potential, ±0.4 kJ/mol)

CN[C@]1(CCO)CC[C@@](Cl)(NC(=O)[C@H]2CCC[C@@H]2C)SC1:

conformer	shape	ΔE (kJ/mol)
1	C1-N2-C3-C4 -174°; N2-C3-C4-C5 66°; C3-C4-C5-O6 -62°; C4-C5-O6-H30 35°; C8-C9-N11-C12 180°; N2 on C3 equatorial; C4 on C3 axial; Cl10 on C9 axial; N11 on C9 equatorial; hydrogen bond O6-H···N2 1.94 Å	0.00
2	C1-N2-C3-C4 -67°; N2-C3-C4-C5 -55°; C3-C4-C5-O6 63°; C4-C5-O6-H30 -50°; C8-C9-N11-C12 -51°; hydrogen bond O6-H···N2 1.99 Å	5.37
3	C1-N2-C3-C4 63°; N2-C3-C4-C5 38°; C3-C4-C5-O6 58°; C4-C5-O6-H30 173°; C8-C9-N11-C12 -51°; N2 on C3 equatorial; C4 on C3 axial; Cl10 on C9 axial; N11 on C9 equatorial	5.66
4	C1-N2-C3-C4 -72°; N2-C3-C4-C5 -59°; C3-C4-C5-O6 65°; C4-C5-O6-H30 -46°; C8-C9-N11-C12 176°; hydrogen bond O6-H···N2 1.94 Å	8.89
5	C1-N2-C3-C4 65°; N2-C3-C4-C5 55°; C3-C4-C5-O6 -177°; C4-C5-O6-H30 -65°; C8-C9-N11-C12 66°	9.17

CN[C@]1(CCO)CC[C@@](Cl)(NC(=O)[C@@H]2CCC[C@H]2C)SC1:

conformer	shape	ΔE (kJ/mol)
1	C1-N2-C3-C4 70°; N2-C3-C4-C5 61°; C3-C4-C5-O6 -61°; C4-C5-O6-H30 40°; C8-C9-N11-C12 -55°; N2 on C3 equatorial; C4 on C3 axial; Cl10 on C9 axial; N11 on C9 equatorial; hydrogen bond O6-H···N2 1.94 Å	0.00
2	C1-N2-C3-C4 -175°; N2-C3-C4-C5 65°; C3-C4-C5-O6 -65°; C4-C5-O6-H30 38°; C8-C9-N11-C12 -56°; hydrogen bond O6-H···N2 1.94 Å	18.17
3	C1-N2-C3-C4 -175°; N2-C3-C4-C5 64°; C3-C4-C5-O6 75°; C4-C5-O6-H30 51°; C8-C9-N11-C12 -56°; N2 on C3 equatorial; C4 on C3 axial; Cl10 on C9 axial; N11 on C9 equatorial	23.32
4	C1-N2-C3-C4 -168°; N2-C3-C4-C5 78°; C3-C4-C5-O6 -59°; C4-C5-O6-H30 -175°; C8-C9-N11-C12 -51°; hydrogen bond N2-H···O6 2.08 Å	27.41
5	C1-N2-C3-C4 -166°; N2-C3-C4-C5 -158°; C3-C4-C5-O6 -77°; C4-C5-O6-H30 57°; C8-C9-N11-C12 -58°; N2 on C3 equatorial; C4 on C3 axial; Cl10 on C9 axial; N11 on C9 equatorial	30.69

CS(=O)(=O)c1ccc(C#N)cc1:

conformer	shape	ΔE (kJ/mol)
1	C1-S2-C5-C6 -91°	0.00
2	C1-S2-C5-C6 0°	15.39